**Calculated enthalpies of isomers of C14H24F3N5O2 (isolated molecules, 298.15 K, ±1.4 kJ/mol)**

isomer: ΔH relative to the lowest isomer listed (kJ/mol)
CC(C)(CC(F)(F)F)[C@H]1CCNC[C@H]1[C@H](OCCO)c1nn[nH]n1: 13.5
CC(C)(CC(F)(F)F)[C@H]1CCNC[C@@H]1[C@H](OCCO)c1nn[nH]n1: 6.9
CC(C)(CC(F)(F)F)[C@H]1CCNC[C@@H]1[C@@H](OCCO)c1nn[nH]n1: 3.2
CC(C)(CC(F)(F)F)[C@H]1CCNC[C@H]1[C@@H](OCCO)c1nn[nH]n1: 0.0